## Conformers, calculated (isolated molecules, atoms numbered as in the SMILES, hydrogens last, ±0.4 kJ/mol)

### CC(=O)N/C=C\C=C/c1ccc([N+](=O)[O-])cc1

conformer: shape | energy above the lowest (kJ/mol)
- 1: C1-C2-N4-C5 -178°; C2-N4-C5-C6 -178°; C5-C6-C7-C8 -170°; C7-C8-C9-C10 -148°; C11-C12-N13-O14 178° | 0.00
- 2: C1-C2-N4-C5 -176°; C2-N4-C5-C6 176°; C5-C6-C7-C8 -42°; C7-C8-C9-C10 -25°; C11-C12-N13-O14 -179° | 0.37
- 3: C1-C2-N4-C5 0°; C2-N4-C5-C6 174°; C5-C6-C7-C8 172°; C7-C8-C9-C10 -37°; C11-C12-N13-O14 -178° | 5.01
- 4: C1-C2-N4-C5 -1°; C2-N4-C5-C6 -174°; C5-C6-C7-C8 43°; C7-C8-C9-C10 -146°; C11-C12-N13-O14 179° | 10.39

### N#Cc1cccc(CCC(N)=O)c1

- 1: C6-C7-C8-C9 91°; C7-C8-C9-C10 -69°; C8-C9-C10-N11 145°; C9-C10-N11-H21 177° | 0.00
- 2: C6-C7-C8-C9 -94°; C7-C8-C9-C10 67°; C8-C9-C10-N11 -145°; C9-C10-N11-H21 180° | 0.00
- 3: C6-C7-C8-C9 -88°; C7-C8-C9-C10 -69°; C8-C9-C10-N11 145°; C9-C10-N11-H21 179° | 1.79
- 4: C6-C7-C8-C9 -89°; C7-C8-C9-C10 180°; C8-C9-C10-N11 179°; C9-C10-N11-H21 -8° | 6.04
- 5: C6-C7-C8-C9 -87°; C7-C8-C9-C10 -178°; C8-C9-C10-N11 -169°; C9-C10-N11-H21 -5° | 6.21

### CC(=O)Nc1ccc(Br)s1

- 1: C1-C2-N4-C5 -180°; C2-N4-C5-C6 -180° | 0.00
- 2: C1-C2-N4-C5 178°; C2-N4-C5-C6 1° | 7.66
- 3: C1-C2-N4-C5 1°; C2-N4-C5-C6 -180° | 19.49
- 4: C1-C2-N4-C5 -1°; C2-N4-C5-C6 1° | 21.30